Deprotonation enthalpies of NC(=O)N1CCC(Cl)CC1=O (calculated, isolated molecules, 298.15 K, machine-learned potential, ±0.5 kcal/mol)

ion formed,atom,deprotonation enthalpy (kcal/mol)
[NH-]C(=O)N1CCC(Cl)CC1=O,N,356.3